Bond dissociation enthalpy by substituent, calculated (isolated molecules, 298.15 K, ±0.5 kcal/mol)

| substituent | molecule | product | bond dissociation enthalpy (kcal/mol) |
| --- | --- | --- | --- |
| H | C=C(C)CCN | C=C(C)[CH]CN + [H] | 88.0 |
| cyanomethyl | C=C(C)CC(N)CC#N | C=C(C)[CH]C(N)CC#N + [H] | 88.3 |
| acetoxy | C=C(C)CC(N)OC(C)=O | C=C(C)[CH]C(N)OC(C)=O + [H] | 88.5 |
| 2-thienyl | C=C(C)CC(N)c1cccs1 | C=C(C)[CH]C(N)c1cccs1 + [H] | 89.2 |
| cyano | C=C(C)CC(N)C#N | C=C(C)[CH]C(N)C#N + [H] | 89.4 |
| carboxy | C=C(C)CC(N)C(=O)O | C=C(C)[CH]C(N)C(=O)O + [H] | 90.1 |

| substituent | molecule | product | bond dissociation enthalpy (kcal/mol) |
| --- | --- | --- | --- |
| amino | NCC(N)CCO | N[CH]C(N)CCO + [H] | 92.3 |
| carbamoyl | NC(=O)CC(N)CCO | NC(=O)[CH]C(N)CCO + [H] | 95.2 |
| ethyl | CCCC(N)CCO | CC[CH]C(N)CCO + [H] | 97.3 |
| chloro | NC(CCl)CCO | NC([CH]Cl)CCO + [H] | 98.3 |
| bromo | NC(CBr)CCO | NC([CH]Br)CCO + [H] | 98.6 |
| methyl | CCC(N)CCO | C[CH]C(N)CCO + [H] | 99.1 |
| acetoxy | CC(=O)OCC(N)CCO | CC(=O)O[CH]C(N)CCO + [H] | 100.6 |
| methylsulfonyl | CS(=O)(=O)CC(N)CCO | CS(=O)(=O)[CH]C(N)CCO + [H] | 100.8 |

| substituent | molecule | product | bond dissociation enthalpy (kcal/mol) |
| --- | --- | --- | --- |
| 4-aminophenyl | Nc1ccc(NC(=S)NS)cc1 | Nc1ccc(NC(=S)[N]S)cc1 + [H] | 81.3 |
| 4-cyanophenyl | N#Cc1ccc(NC(=S)NS)cc1 | N#Cc1ccc(NC(=S)[N]S)cc1 + [H] | 82.3 |
| 4-nitrophenyl | O=[N+]([O-])c1ccc(NC(=S)NS)cc1 | O=[N+]([O-])c1ccc(NC(=S)[N]S)cc1 + [H] | 82.3 |
| H | NC(=S)NS | NC(=S)[N]S + [H] | 83.8 |
| silyl | [SiH3]NC(=S)NS | [SiH3]NC(=S)[N]S + [H] | 84.3 |
| aminomethyl | NCNC(=S)NS | NCNC(=S)[N]S + [H] | 85.1 |